## Computed geometry (isolated molecules, Å, at the energy minimum)

### c1cc(-c2ccc(-c3ccncc3)cc2)ccn1, C16H12N2

30
c1cc(-c2ccc(-c3ccncc3)cc2)ccn1 C16H12N2
H 1.281 2.095 0.291
C 3.542 1.200 3.514
C -3.357 -0.817 -1.583
C 3.059 -1.004 2.019
C -3.258 0.528 -3.929
H -1.270 -2.087 -0.303
H -3.240 1.051 -4.877
C 0.343 -1.126 0.721
H -5.293 -1.396 -2.304
H 0.595 -2.010 1.290
H -1.299 1.180 -3.357
H -3.460 -1.355 -0.651
H 4.779 -1.757 3.057
C -4.392 -0.833 -2.508
C 1.077 0.047 0.906
C -2.170 0.608 -3.070
C 2.469 1.215 2.633
C -2.206 -0.080 -1.858
C 4.107 -0.919 2.927
N -4.363 -0.177 -3.671
C 2.206 0.087 1.857
C -0.721 -1.165 -0.169
C 0.718 1.179 0.171
H 1.833 2.088 2.573
C -0.339 1.137 -0.726
H 2.927 -1.902 1.432
H 3.752 2.067 4.128
C -1.076 -0.035 -0.908
N 4.361 0.158 3.674
H -0.605 2.027 -1.280

Rotational constants (GHz): 1.999, 0.156, 0.150

### c1cc(-c2ccc([C@@H]3CO3)cc2)ccn1, C13H11NO

26
c1cc(-c2ccc([C@@H]3CO3)cc2)ccn1 C13H11NO
N -3.035 -1.501 -3.481
H 1.690 -0.011 4.074
H -0.227 1.154 2.665
C 2.466 1.299 2.489
C 0.139 0.805 1.710
C 1.508 0.849 1.450
C -0.280 -0.075 -0.508
H -0.216 0.319 -3.222
H 3.350 0.706 4.430
H 3.034 0.480 -0.013
H -1.804 0.337 0.948
C -2.337 -1.332 -1.186
H 3.414 1.676 2.121
C 2.441 0.735 3.843
H -4.064 -2.367 -1.928
C -1.046 -0.287 -2.887
O 1.929 2.042 3.583
C -1.967 -0.769 -3.807
H -2.523 -1.603 -0.157
C -3.199 -1.768 -2.183
C 1.091 -0.014 -0.767
H -1.844 -0.551 -4.860
C 1.974 0.445 0.201
H 1.470 -0.345 -1.724
C -1.223 -0.567 -1.532
C -0.742 0.345 0.743

Rotational constants (GHz): 2.442, 0.255, 0.238

### c1ccc(-c2ccc(C3CCC3)cc2)cc1, C16H16

32
c1ccc(-c2ccc(C3CCC3)cc2)cc1 C16H16
H 2.831 -1.641 3.314
C -0.376 0.874 -0.792
H 0.531 -0.676 -1.967
C 0.149 1.862 -3.027
C -0.694 1.268 0.508
C -0.183 2.656 -4.118
C 0.294 -0.340 -0.967
H -1.666 3.934 -5.004
H -3.249 3.684 -3.116
H 1.873 -4.423 3.079
C -0.733 1.717 -1.953
C 1.458 -3.455 3.351
H 1.111 1.368 -2.995
C 0.125 -3.034 2.698
H -0.591 0.807 2.597
C -1.406 3.318 -4.155
C 0.679 -1.588 2.602
H -1.193 2.214 0.672
C -1.958 2.388 -2.000
H 1.143 -2.071 -0.049
H 0.516 2.764 -4.936
C -0.346 0.476 1.596
C -2.292 3.180 -3.092
C 0.323 -0.735 1.425
H 0.018 -3.466 1.703
H 2.518 -2.411 1.747
H -2.660 2.270 -1.187
H 0.437 -1.052 3.522
C 2.099 -2.195 2.730
H 1.409 -3.380 4.435
H -0.799 -3.181 3.253
C 0.633 -1.131 0.122

Rotational constants (GHz): 2.156, 0.209, 0.199